Geometry, computed (isolated molecules, Å, at the energy minimum)

**C=C(C)C(=C)CO/C=C/c1ccc(C)cc1, C15H18O**

Rotational constants (GHz): 1.929, 0.157, 0.147

34
C=C(C)C(=C)CO/C=C/c1ccc(C)cc1 C15H18O
C -0.7103 -0.8714 -0.4837
C -0.1426 0.9164 -1.8915
H -1.2378 1.0866 -5.1787
O -0.8191 -0.3108 -1.7097
C -0.1607 -2.4759 1.9907
C -0.0597 -0.3890 0.5836
C 0.3067 -0.9893 4.2772
H 0.3919 0.7063 2.9727
H 0.4262 0.5760 0.5399
H -0.2891 -4.0147 5.7112
H -0.8749 3.3988 -5.2731
C -0.3395 1.4109 -3.2967
C 0.1199 -2.3653 4.3982
H -0.3091 -3.0804 1.1061
H 1.2214 3.0196 -1.7488
H -0.5256 1.6538 -1.1782
C 1.0791 3.3507 -2.7670
H -0.2595 -2.4439 6.5141
C -1.0939 0.7320 -4.1699
H 0.7435 4.1009 -5.1905
H -1.5754 -0.1892 -3.8837
C 0.3365 2.6707 -3.6537
C 0.2059 -3.0458 5.7350
H 0.4940 -0.3973 5.1643
H 0.9236 0.7769 -1.6855
H -1.2475 -1.8087 -0.4517
H -0.2487 -4.1667 3.2966
H 1.2450 -3.2105 6.0236
C 0.0063 -1.0930 1.8699
H 1.5676 4.2717 -3.0512
C 0.2522 -0.3652 3.0381
C -0.1142 -3.0943 3.2329
C 0.1720 3.1861 -5.0548
H 0.5158 2.4539 -5.7854

**C=C(C)C(=C)CO/C=C/c1ccc([N+](=O)[O-])cc1, C14H15NO3**

Rotational constants (GHz): 1.676, 0.114, 0.107

33
C=C(C)C(=C)CO/C=C/c1ccc([N+](=O)[O-])cc1 C14H15NO3
O 4.2359 -2.0049 -5.4974
H -0.2950 -0.4202 -0.7986
N 4.6356 -1.7403 -4.3722
C -1.2569 0.5642 1.3035
C 0.9835 0.4763 0.6151
H 3.4398 -0.4864 -0.1295
H -4.3970 2.3399 3.5563
H 2.0183 -1.5246 -4.7508
H -5.4770 0.9766 3.2529
C -3.5575 0.7845 2.3322
H 1.9860 0.7670 0.8957
C 1.3749 -0.9079 -2.7853
O 0.1008 0.8894 1.5431
C -2.1136 1.0607 2.4331
H -0.5209 1.9075 3.5216
C 3.6415 -1.3427 -3.3740
H -2.1979 2.0723 4.2816
O 5.8066 -1.7838 -4.0222
C 1.7571 -0.5904 -1.4761
C -1.5809 1.7173 3.4708
H -3.4827 -0.2231 0.4569
H 0.3300 -0.8511 -3.0585
H -1.5762 1.0189 0.3604
H -1.3550 -0.5212 1.2036
H -5.1435 -0.0583 1.2295
C -4.4447 1.2562 3.4481
C -4.0813 0.1334 1.2823
C 0.7233 -0.1880 -0.5215
C 3.1157 -0.6823 -1.1414
H -4.1442 0.8187 4.4001
C 2.3068 -1.2833 -3.7402
H 5.1075 -1.1247 -1.8351
C 4.0609 -1.0495 -2.0841